## Calculated conformers (isolated molecules, atoms numbered as in the SMILES, hydrogens last, ±0.4 kJ/mol)

### C=C(C)[C@H]1C[C@@H]1C(F)F

conformer: shape, energy above the lowest (kJ/mol)
1: C1-C2-C4-C5 22°; C5-C6-C7-F8 -152°, 0.00
2: C1-C2-C4-C5 -97°; C5-C6-C7-F8 -154°, 1.84

### CC(=O)N[C@H]1C[C@@H](N)OC1=O

1: C1-C2-N4-C5 172°; C2-N4-C5-C6 74°; C6-C7-N8-H20 180°, 0.00
2: C1-C2-N4-C5 172°; C2-N4-C5-C6 76°; C6-C7-N8-H20 57°, 0.79
3: C1-C2-N4-C5 -170°; C2-N4-C5-C6 -66°; C6-C7-N8-H20 178°; hydrogen bond N8-H···O3 2.17 Å, 1.48
4: C1-C2-N4-C5 172°; C2-N4-C5-C6 72°; C6-C7-N8-H20 -133°, 15.09

### CC[C@H]1CCC[C@H]2[C@@H]1[C@H](OC(F)(F)F)CCC[C@H]2N(C)C

1: C1-C2-C3-C4 176°; C8-C9-O10-C11 133°; C9-O10-C11-F12 177°; C17-C18-N19-C20 -62°; C2 on C3 axial; C18 on C7 equatorial; C9 on C8 axial, 0.00
2: C1-C2-C3-C4 58°; C8-C9-O10-C11 96°; C9-O10-C11-F12 -177°; C17-C18-N19-C20 -161°; C2 on C3 axial; C18 on C7 equatorial; C9 on C8 axial, 7.23
3: C1-C2-C3-C4 61°; C8-C9-O10-C11 96°; C9-O10-C11-F12 -178°; C17-C18-N19-C20 -161°; C2 on C3 axial; C18 on C7 equatorial; C9 on C8 axial, 7.24
4: C1-C2-C3-C4 59°; C8-C9-O10-C11 96°; C9-O10-C11-F12 -178°; C17-C18-N19-C20 60°; C2 on C3 axial; C18 on C7 equatorial; C9 on C8 axial, 11.45
5: C1-C2-C3-C4 171°; C8-C9-O10-C11 -79°; C9-O10-C11-F12 34°; C17-C18-N19-C20 -74°; C2 on C3 axial; C18 on C7 equatorial; C9 on C8 axial, 17.33

### CC[C@H]1CCC[C@H]2[C@@H]1[C@@H](OC(F)(F)F)CCC[C@H]2N(C)C

1: C1-C2-C3-C4 60°; C8-C9-O10-C11 -139°; C9-O10-C11-F12 -179°; C17-C18-N19-C20 -73°; C2 on C3 axial; C18 on C7 equatorial; C9 on C8 axial, 0.00
2: C1-C2-C3-C4 169°; C8-C9-O10-C11 -140°; C9-O10-C11-F12 -60°; C17-C18-N19-C20 -167°; C2 on C3 axial; C18 on C7 equatorial; C9 on C8 axial, 6.14
3: C1-C2-C3-C4 62°; C8-C9-O10-C11 -139°; C9-O10-C11-F12 -178°; C17-C18-N19-C20 -168°; C2 on C3 axial; C18 on C7 equatorial; C9 on C8 axial, 6.25
4: C1-C2-C3-C4 170°; C8-C9-O10-C11 -141°; C9-O10-C11-F12 -58°; C17-C18-N19-C20 33°; C2 on C3 axial; C18 on C7 equatorial; C9 on C8 axial, 8.71
5: C1-C2-C3-C4 58°; C8-C9-O10-C11 -106°; C9-O10-C11-F12 58°; C17-C18-N19-C20 42°; C2 on C3 equatorial; C18 on C7 axial; C9 on C8 equatorial, 11.75

### CCC[C@H](F)NC(C)=O

1: C1-C2-C3-C4 178°; C2-C3-C4-F5 -173°; C3-C4-N6-C7 -147°; C4-N6-C7-C8 -176°, 0.00
2: C1-C2-C3-C4 61°; C2-C3-C4-F5 -176°; C3-C4-N6-C7 -143°; C4-N6-C7-C8 -176°, 0.64
3: C1-C2-C3-C4 -180°; C2-C3-C4-F5 -59°; C3-C4-N6-C7 -167°; C4-N6-C7-C8 13°, 1.86
4: C1-C2-C3-C4 178°; C2-C3-C4-F5 -172°; C3-C4-N6-C7 -166°; C4-N6-C7-C8 14°, 2.07
5: C1-C2-C3-C4 60°; C2-C3-C4-F5 -175°; C3-C4-N6-C7 -166°; C4-N6-C7-C8 14°, 3.30

### CNCN(C)[C@]1(OC)c2nnc(N)nc2[C@@]1(N)CCl

1: C1-N2-C3-N4 -63°; N2-C3-N4-C5 -89°; C3-N4-C6-O7 90°; N4-C6-O7-C8 -67°; N11-C12-N13-H32 -164°, 0.00
2: C1-N2-C3-N4 -170°; N2-C3-N4-C5 -129°; C3-N4-C6-O7 104°; N4-C6-O7-C8 -68°; N11-C12-N13-H32 15°, 8.01
3: C1-N2-C3-N4 -180°; N2-C3-N4-C5 107°; C3-N4-C6-O7 -49°; N4-C6-O7-C8 -62°; N11-C12-N13-H32 165°; hydrogen bond N17-H···N2 2.22 Å, 10.51
4: C1-N2-C3-N4 179°; N2-C3-N4-C5 -79°; C3-N4-C6-O7 -65°; N4-C6-O7-C8 -67°; N11-C12-N13-H32 15°, 13.13